Calculated reaction thermochemistry (isolated molecules, 298.15 K, machine-learned potential, ±4 kJ/mol)

reaction: type; ΔH (kJ/mol); Gibbs energy of reaction (kJ/mol)
- O=C(O)C(=O)Cc1ccc(Cl)s1 + Cl (hydrogen chloride) -> O=C(O)C(=O)Cc1cccs1 + ClCl (chlorine): reverse of the chlorination of the aromatic ring; 104.9; 102.7
- CN(C)c1cccc2ccc(S(C)(=O)=O)c(Cl)c12 + Cl (hydrogen chloride) -> CN(C)c1cccc2ccc(S(C)(=O)=O)cc12 + ClCl (chlorine): reverse of the chlorination of the aromatic ring; 73.1; 68.3